**Conformers of O=C1[C@@H](c2ccccc2)CC[C@@H]1C1CC1 (computed, isolated molecules, atoms numbered as in the SMILES, hydrogens last, machine-learned potential, ±0.004 eV)**

conformer: shape | ΔE (eV)
1: C2-C3-C4-C5 124°; C11-C12-C13-C14 158° | 0.000
2: C2-C3-C4-C5 47°; C11-C12-C13-C14 32° | 0.009
3: C2-C3-C4-C5 119°; C11-C12-C13-C14 -85° | 0.014